Computed conformers (isolated molecules, atoms numbered as in the SMILES, hydrogens last, from a machine-learned potential, ±0.4 kJ/mol):

CC(=O)Oc1ccnc(-c2ccccc2)n1

conformer	shape	relative energy (kJ/mol)
1	C1-C2-O4-C5 180°; C2-O4-C5-C6 -43°; N8-C9-C10-C11 -177°	0.00
2	C1-C2-O4-C5 171°; C2-O4-C5-C6 116°; N8-C9-C10-C11 -176°	1.12
3	C1-C2-O4-C5 172°; C2-O4-C5-C6 106°; N8-C9-C10-C11 -179°	1.17
4	C1-C2-O4-C5 35°; C2-O4-C5-C6 -151°; N8-C9-C10-C11 5°	9.50

CS(=O)(=O)[C@H]1CC[C@@H](CCO)C1=O

conformer	shape	relative energy (kJ/mol)
1	C1-S2-C5-C6 176°; C7-C8-C9-C10 -165°; C8-C9-C10-O11 -80°; C9-C10-O11-H27 50°; hydrogen bond O11-H···O13 1.90 Å	0.00
2	C1-S2-C5-C6 176°; C7-C8-C9-C10 -66°; C8-C9-C10-O11 -58°; C9-C10-O11-H27 -66°	0.41
3	C1-S2-C5-C6 176°; C7-C8-C9-C10 -165°; C8-C9-C10-O11 62°; C9-C10-O11-H27 -173°	2.35
4	C1-S2-C5-C6 175°; C7-C8-C9-C10 -175°; C8-C9-C10-O11 64°; C9-C10-O11-H27 -168°	3.61
5	C1-S2-C5-C6 176°; C7-C8-C9-C10 -78°; C8-C9-C10-O11 61°; C9-C10-O11-H27 175°	4.12

CCCC(=O)NCS

conformer	shape	relative energy (kJ/mol)
1	C1-C2-C3-C4 -65°; C2-C3-C4-O5 -60°; C3-C4-N6-C7 -172°; C4-N6-C7-S8 73°; N6-C7-S8-H19 -70°	0.00
2	C1-C2-C3-C4 -68°; C2-C3-C4-O5 -32°; C3-C4-N6-C7 169°; C4-N6-C7-S8 -73°; N6-C7-S8-H19 70°	0.50
3	C1-C2-C3-C4 179°; C2-C3-C4-O5 -19°; C3-C4-N6-C7 170°; C4-N6-C7-S8 -73°; N6-C7-S8-H19 70°	2.48
4	C1-C2-C3-C4 178°; C2-C3-C4-O5 -74°; C3-C4-N6-C7 -170°; C4-N6-C7-S8 72°; N6-C7-S8-H19 -69°	2.60
5	C1-C2-C3-C4 59°; C2-C3-C4-O5 -109°; C3-C4-N6-C7 174°; C4-N6-C7-S8 -74°; N6-C7-S8-H19 70°	4.71